Relaxed molecules, computed positions (Å). Atoms in the order of the SMILES, hydrogens last

CO[C@@](O)(C[N+](=O)[O-])[C@@H]1CO1

20
CO[C@@](O)(C[N+](=O)[O-])[C@@H]1CO1
C 1.652 -1.045 1.493
O 0.296 -0.912 1.071
C 0.020 0.196 0.263
O 0.430 1.402 0.826
C 0.768 0.138 -1.072
N 0.569 -1.187 -1.719
O -0.539 -1.408 -2.187
O 1.508 -1.965 -1.727
C -1.491 0.175 0.107
C -2.203 1.368 -0.329
O -2.160 1.002 1.062
H 1.650 -1.827 2.244
H 2.294 -1.349 0.666
H 2.013 -0.117 1.930
H -0.273 1.652 1.444
H 0.375 0.886 -1.752
H 1.833 0.269 -0.918
H -1.928 -0.801 -0.039
H -1.639 2.260 -0.572
H -3.172 1.263 -0.794

Bonds of each atom but hydrogen, with their lengths:
C1: O2 1.426, H12 1.084, H13 1.090, H14 1.087
O2: C1 1.426, C3 1.399
C3: O2 1.399, O4 1.393, C5 1.531, C9 1.519
O4: C3 1.393, H15 0.969
C5: C3 1.531, N6 1.488, H16 1.085, H17 1.084
N6: C5 1.488, O7 1.223, O8 1.219
O7: N6 1.223
O8: N6 1.219
C9: C3 1.519, C10 1.456, O11 1.430, H18 1.079
C10: C9 1.456, O11 1.439, H19 1.083, H20 1.080
O11: C9 1.430, C10 1.439

C=C(N)/C=C/c1ccccc1

22
C=C(N)/C=C/c1ccccc1
C -3.581 -0.732 -1.402
C -2.359 -0.204 -1.592
N -1.939 0.315 -2.823
C -1.375 -0.220 -0.516
C -0.082 0.116 -0.658
C 0.926 0.115 0.405
C 2.274 0.240 0.056
C 3.272 0.227 1.023
C 2.936 0.096 2.365
C 1.596 -0.018 2.729
C 0.603 -0.006 1.762
H -3.829 -1.199 -0.462
H -4.328 -0.731 -2.183
H -2.701 0.453 -3.468
H -1.394 1.158 -2.735
H -1.752 -0.546 0.444
H 0.286 0.377 -1.644
H 2.540 0.340 -0.989
H 4.308 0.321 0.730
H 3.708 0.087 3.121
H 1.326 -0.110 3.772
H -0.432 -0.078 2.066

Bonds of each atom but hydrogen, with their lengths:
C1: C2 1.345, H12 1.079, H13 1.081
C2: C1 1.345, N3 1.400, C4 1.458
N3: C2 1.400, H14 1.008, H15 1.008
C4: C2 1.458, C5 1.343, H16 1.082
C5: C4 1.343, C6 1.465, H17 1.084
C6: C5 1.465, C7 1.398, C11 1.400
C7: C6 1.398, C8 1.390, H18 1.083
C8: C7 1.390, C9 1.390, H19 1.081
C9: C8 1.390, C10 1.393, H20 1.081
C10: C9 1.393, C11 1.386, H21 1.081
C11: C6 1.400, C10 1.386, H22 1.081

C4=C5 E: C2 and C6 on opposite sides